# Computed conformers (gas phase, atoms numbered as in the SMILES, hydrogens last, machine-learned potential, ±0.4 kJ/mol)

## CO[C@@H]1CCCO[C@H](NO)N1

| conformer | shape | energy above the lowest (kJ/mol) |
| --- | --- | --- |
| 1 | C1-O2-C3-C4 -172°; O7-C8-N9-O10 71°; C8-N9-O10-H24 -101° | 0.00 |
| 2 | C1-O2-C3-C4 -165°; O7-C8-N9-O10 162°; C8-N9-O10-H24 100° | 2.97 |
| 3 | C1-O2-C3-C4 -67°; O7-C8-N9-O10 57°; C8-N9-O10-H24 -50°; hydrogen bond N9-H···O2 2.23 Å; hydrogen bond O10-H···O7 2.18 Å | 5.79 |
| 4 | C1-O2-C3-C4 -167°; O7-C8-N9-O10 -171°; C8-N9-O10-H24 39°; hydrogen bond O10-H···N11 2.08 Å | 7.94 |
| 5 | C1-O2-C3-C4 -166°; O7-C8-N9-O10 57°; C8-N9-O10-H24 127° | 11.03 |

## CO[C@@H]1CCCO[C@@H]2NCS[C@H]12

| conformer | shape | energy above the lowest (kJ/mol) |
| --- | --- | --- |
| 1 | C1-O2-C3-C4 -173° | 0.00 |
| 2 | C1-O2-C3-C4 -79° | 1.48 |
| 3 | C1-O2-C3-C4 -72° | 8.06 |
| 4 | C1-O2-C3-C4 -75° | 9.42 |
| 5 | C1-O2-C3-C4 -159° | 15.18 |